Geometry and vibrations (computed, gas phase, Å, at the energy minimum):

NC/C=C(\CF)C1CC1, C7H12FN:

Frequencies (harmonic, cm-1): 47, 51, 66, 108, 190, 214, 267, 308, 333, 433, 489, 513, 657, 744, 801, 830, 840, 888, 922, 949, 960, 1019, 1043, 1049, 1051, 1084, 1094, 1142, 1162, 1172, 1204, 1210, 1242, 1277, 1308, 1360, 1406, 1421, 1435, 1472, 1509, 1517, 1528, 1656, 1726, 3028, 3060, 3067, 3138, 3143, 3152, 3159, 3162, 3232, 3245, 3504, 3593
Zero-point energy: 114.6 kcal/mol
Entropy at 298.15 K (vibrations below 60 cm^-1 counted as 60): 418.1 J/(mol K)
Rotational constants (GHz): 1.808, 1.119, 0.771

21
NC/C=C(\CF)C1CC1 C7H12FN
C 1.7490 0.0260 0.7156
H 0.4643 1.8378 -2.4348
H 0.6186 0.0652 -3.9709
H -1.2045 0.7937 -0.9312
C -0.5921 0.1395 1.5763
F 2.2236 0.9997 1.5972
H -2.7369 0.2414 2.1200
C -2.0406 -0.2059 1.4279
H 2.3893 0.0441 -0.1611
H -0.8227 -2.0492 1.2938
C 0.3102 0.2919 0.4028
N 0.1560 -0.1016 -3.0876
H 0.3655 -1.0536 -2.8180
H -1.1239 -1.4922 3.0045
H 1.8538 -0.9331 1.2244
C -0.1386 0.6385 -0.8098
C 0.6495 0.8268 -2.0670
C -1.0796 -1.2365 1.9572
H 1.7230 0.7490 -1.8828
H -0.3379 0.7790 2.4117
H -2.4261 -0.3606 0.4318

NC/C=C(\c1ccc([N+](=O)[O-])cc1)C1CC1, C12H14N2O2:

Frequencies (harmonic, cm-1): 18, 40, 51, 54, 78, 120, 135, 150, 184, 234, 273, 284, 301, 342, 404, 418, 473, 485, 514, 544, 611, 631, 657, 711, 750, 771, 793, 833, 837, 852, 863, 872, 877, 902, 934, 979, 986, 997, 1012, 1035, 1053, 1076, 1084, 1115, 1128, 1130, 1135, 1154, 1181, 1198, 1202, 1216, 1250, 1310, 1326, 1340, 1361, 1386, 1414, 1425, 1432, 1472, 1511, 1514, 1534, 1581, 1645, 1648, 1659, 1705, 3014, 3051, 3143, 3145, 3154, 3164, 3195, 3195, 3233, 3233, 3234, 3246, 3502, 3591
Zero-point energy: 153.4 kcal/mol
Entropy at 298.15 K (vibrations below 60 cm^-1 counted as 60): 521.5 J/(mol K)
Rotational constants (GHz): 0.861, 0.276, 0.233

30
NC/C=C(\c1ccc([N+](=O)[O-])cc1)C1CC1 C12H14N2O2
C -1.0738 -0.6080 -0.8784
H 1.9914 -1.4862 -2.1308
H -0.0126 -1.1784 3.7308
H 0.1053 -2.1878 2.2166
C -2.3307 -0.2614 -1.3554
H 3.3338 0.1316 -3.1829
C 2.0032 -0.4636 -1.7449
N -4.2274 1.2986 -1.4143
H 0.9153 0.7644 2.5164
H -2.7476 2.6630 0.3146
C -0.3938 0.2104 0.0281
H 1.1151 0.0393 -2.1367
H -0.6169 -1.5327 -1.2015
C 1.9867 -1.1384 2.7389
C -2.2653 1.7531 -0.0052
H 2.4825 -0.7832 3.6291
C 0.9411 -0.1750 0.5502
C 0.5007 -1.3701 2.8012
H 2.5680 -1.8185 2.1360
C 1.0570 -0.1967 2.0372
C 1.9694 -0.4955 -0.2478
C -1.0136 1.3860 0.4653
H 2.9124 -0.7662 0.2133
H -2.8660 -0.8859 -2.0528
N 3.2645 0.1449 -2.1744
O -4.6968 2.3600 -1.0308
H -0.5064 2.0288 1.1707
O -4.7815 0.5312 -2.1877
H 3.2887 1.1166 -1.8930
C -2.9025 0.9195 -0.9116

Nc1ccc(/C(=C/Br)C2CC2)cc1, C11H12BrN:

Frequencies (harmonic, cm-1): 19, 61, 67, 96, 130, 179, 218, 250, 285, 301, 345, 382, 420, 444, 512, 567, 600, 625, 649, 695, 729, 757, 794, 805, 830, 833, 837, 852, 894, 954, 958, 975, 1002, 1034, 1056, 1085, 1092, 1127, 1133, 1145, 1199, 1205, 1227, 1242, 1307, 1310, 1332, 1355, 1405, 1462, 1474, 1513, 1555, 1616, 1638, 1655, 1673, 3145, 3149, 3155, 3171, 3172, 3189, 3193, 3226, 3232, 3245, 3568, 3671
Zero-point energy: 127.3 kcal/mol
Entropy at 298.15 K (vibrations below 60 cm^-1 counted as 60): 473.4 J/(mol K)
Rotational constants (GHz): 1.266, 0.271, 0.237

25
Nc1ccc(/C(=C/Br)C2CC2)cc1 C11H12BrN
C 1.2758 -1.7294 -1.0450
C 0.2722 1.4730 1.8355
C -0.3781 -0.2080 0.2120
C 2.1750 -0.6047 -1.4738
H -2.0538 -2.2516 -0.2073
C -0.9431 2.1422 1.6685
H 3.2327 -0.7101 -1.2864
C -0.0905 -1.4666 -0.5103
C -1.5839 0.4752 0.0408
H 0.7347 -1.0752 -3.0909
H 1.7913 0.3997 -1.3760
C -1.0713 -2.3691 -0.6349
C 1.5463 -1.4869 -2.5100
H 1.4949 -0.1801 1.2601
H -2.1700 3.5500 2.4622
H 1.7600 -2.6056 -0.6336
N -1.1937 3.3375 2.3434
Br -0.8542 -3.9983 -1.5529
C -1.8662 1.6307 0.7557
H -0.6891 3.4380 3.2081
C 0.5486 0.3227 1.1146
H 2.1647 -2.2038 -3.0274
H -2.8014 2.1510 0.5930
H -2.3043 0.1075 -0.6776
H 1.0038 1.8620 2.5322

Nc1ccc(/C(=C/c2ccccc2)C2CC2)cc1, C17H17N:

Frequencies (harmonic, cm-1): 30, 45, 53, 77, 98, 107, 161, 190, 201, 256, 278, 302, 339, 367, 374, 413, 416, 440, 500, 523, 552, 614, 620, 629, 642, 651, 706, 727, 740, 772, 799, 816, 826, 838, 841, 852, 856, 891, 905, 938, 952, 960, 972, 986, 1002, 1014, 1018, 1035, 1051, 1060, 1083, 1094, 1102, 1118, 1134, 1148, 1172, 1200, 1201, 1203, 1221, 1234, 1284, 1302, 1309, 1328, 1346, 1357, 1360, 1423, 1466, 1472, 1480, 1513, 1530, 1557, 1620, 1625, 1648, 1655, 1669, 1674, 3128, 3140, 3147, 3147, 3169, 3169, 3170, 3181, 3191, 3191, 3194, 3205, 3215, 3227, 3240, 3565, 3668
Zero-point energy: 184.3 kcal/mol
Entropy at 298.15 K (vibrations below 60 cm^-1 counted as 60): 526.2 J/(mol K)
Rotational constants (GHz): 1.047, 0.200, 0.178

35
Nc1ccc(/C(=C/c2ccccc2)C2CC2)cc1 C17H17N
C 0.9497 -0.0635 0.6649
C 1.5180 -2.5016 1.0007
C -2.6925 3.4782 -0.0485
H 1.0152 -1.5896 -1.8971
H 5.2718 -1.6053 1.0725
C -3.2624 2.2056 -0.0894
C -0.7941 -1.2661 -0.6695
H 1.2711 0.8711 1.1122
C -1.0672 1.1616 -0.0121
H 3.5844 0.1659 0.7803
H -2.9307 0.1003 -0.1219
H -1.4559 -1.8908 -0.0801
C 1.9035 -1.1668 0.8349
H -3.0725 5.4450 0.2743
C -0.2396 -0.0663 0.0287
N -3.4892 4.6228 -0.1298
H 0.5668 2.5588 0.0162
C 2.4685 -3.4993 1.1777
C -0.5086 2.4437 0.0112
H 4.5605 -3.9661 1.3305
H 2.1483 -4.5233 1.3110
H -4.3392 2.1037 -0.1377
C -1.3007 3.5809 -0.0065
C 4.2219 -1.8622 1.0501
H 0.4692 -2.7566 1.0104
H -2.0358 -1.6609 -2.4767
H -0.9496 -0.2033 -2.6035
C 3.8238 -3.1871 1.1940
H -0.0529 -3.0568 -1.7611
C -1.1498 -1.1523 -2.1275
H -0.8382 4.5599 -0.0070
H -4.4315 4.4934 0.1987
C 0.0282 -1.9817 -1.7030
C 3.2702 -0.8649 0.8840
C -2.4609 1.0734 -0.0810

Nc1ccc(/C(=C/c2cccs2)C2CC2)cc1, C15H15NS:

Frequencies (harmonic, cm-1): 29, 52, 60, 76, 92, 128, 157, 182, 196, 263, 278, 323, 332, 358, 386, 420, 443, 504, 522, 570, 590, 609, 626, 648, 650, 681, 705, 739, 749, 768, 798, 825, 829, 834, 836, 848, 872, 892, 904, 916, 956, 959, 975, 998, 1033, 1058, 1071, 1086, 1092, 1097, 1126, 1133, 1145, 1199, 1207, 1221, 1233, 1249, 1301, 1307, 1312, 1342, 1354, 1380, 1424, 1462, 1472, 1473, 1512, 1546, 1557, 1622, 1653, 1656, 1672, 3135, 3142, 3147, 3150, 3168, 3169, 3188, 3190, 3205, 3223, 3229, 3243, 3251, 3566, 3668
Zero-point energy: 163.3 kcal/mol
Entropy at 298.15 K (vibrations below 60 cm^-1 counted as 60): 521.7 J/(mol K)
Rotational constants (GHz): 1.028, 0.210, 0.182

32
Nc1ccc(/C(=C/c2cccs2)C2CC2)cc1 C15H15NS
H 0.8452 1.5753 -0.8788
C 0.7360 4.1384 2.8730
H 0.6295 -4.4432 -3.8004
H 0.7450 -2.5300 0.4397
C 0.0570 -2.7318 -2.8745
N 0.0044 -3.6631 -3.9145
C 0.4349 -2.2078 -0.5453
C 0.0421 -0.8794 -0.7390
H 0.7669 -4.1375 -1.4138
H 0.0893 -3.2600 -4.8328
H -1.8169 -1.8275 1.0209
C -0.3569 -1.4146 -3.0757
S 0.2446 2.5083 2.7079
C -1.3760 -1.4166 1.9167
H -1.7839 0.2765 3.3019
H 0.6609 4.6284 3.8290
H 1.4506 3.9094 -0.3732
C -1.6997 0.0035 2.2612
C 0.4507 -3.1173 -1.5911
C 0.0784 0.0946 0.3725
H -1.2448 -2.1187 2.7263
H 1.5364 5.6709 1.5793
C 0.5118 1.3511 0.1287
H -0.6924 -1.1042 -4.0571
C 1.1858 4.6569 1.6912
H -0.7083 0.5011 -2.2005
C 1.1361 3.7101 0.6407
C -0.3628 -0.5089 -2.0244
H 0.4619 -0.3386 2.4815
C 0.6452 2.4802 1.0248
C -0.3256 -0.3546 1.7370
H -2.3452 0.5493 1.5889

Nc1ccc(/C(=C\c2cccs2)C2CC2)cc1, C15H15NS:

Frequencies (harmonic, cm-1): 14, 38, 51, 62, 78, 118, 142, 175, 203, 247, 279, 302, 353, 368, 386, 411, 443, 503, 517, 549, 590, 623, 634, 643, 674, 680, 707, 725, 753, 767, 794, 824, 828, 830, 840, 851, 869, 890, 900, 913, 938, 956, 971, 1027, 1040, 1048, 1070, 1081, 1091, 1097, 1125, 1135, 1143, 1196, 1203, 1210, 1232, 1247, 1277, 1305, 1311, 1349, 1352, 1398, 1425, 1460, 1470, 1471, 1513, 1550, 1560, 1623, 1656, 1673, 1686, 3143, 3147, 3154, 3158, 3169, 3170, 3187, 3192, 3204, 3223, 3232, 3246, 3249, 3566, 3668
Zero-point energy: 163.2 kcal/mol
Entropy at 298.15 K (vibrations below 60 cm^-1 counted as 60): 526.3 J/(mol K)
Rotational constants (GHz): 0.479, 0.385, 0.235

32
Nc1ccc(/C(=C\c2cccs2)C2CC2)cc1 C15H15NS
H 1.5293 2.2632 1.4898
H 2.1489 -3.0284 1.0003
H -4.0619 0.1950 -3.7003
H -1.3544 -1.7914 3.1273
H -3.5234 -2.1045 -2.5451
N 0.4172 -3.7537 2.8759
C 1.4625 2.1187 0.4185
C 0.3967 -0.1257 0.7335
H -2.4525 2.0865 -2.8279
C 0.3960 1.1682 0.0066
C -3.2887 0.0422 -2.9638
C -0.5023 1.4688 -0.9482
H 2.1562 -0.8953 -0.2239
C -0.5872 -1.5999 2.3880
H -0.4803 -4.0351 3.2336
H -0.4738 2.4656 -1.3737
C -3.0260 -1.1637 -2.3791
C 2.7990 2.0874 -0.2878
C 0.3898 -2.5655 2.1416
C -1.5246 0.6253 -1.5445
H 1.4137 3.4221 -1.3835
C -0.5808 -0.4010 1.6906
C 1.3796 -2.2920 1.1953
H 2.8808 1.4360 -1.1451
S -1.7446 -1.0639 -1.2475
H 0.8756 -4.5165 2.4062
C 1.8919 3.2786 -0.4272
H 3.6928 2.1832 0.3092
C 1.3842 -1.0863 0.5093
C -2.4265 1.0613 -2.4886
H 2.1676 4.1893 0.0816
H -1.3548 0.3316 1.8790